Geometry and vibrations, computed (isolated molecules, Å, at the energy minimum):

C/C=C\[C@H](O)B(O)O, C4H9BO3

Harmonic vibrations (cm^-1): 26, 49, 101, 162, 217, 246, 289, 349, 381, 477, 487, 550, 600, 650, 672, 714, 840, 937, 994, 1002, 1027, 1060, 1066, 1073, 1128, 1188, 1263, 1292, 1333, 1410, 1428, 1440, 1460, 1490, 1498, 1708, 3026, 3040, 3099, 3130, 3142, 3164, 3807, 3841, 3858
Zero-point energy: 363.2 kJ/mol
Entropy at 298.15 K (vibrations below 60 cm^-1 counted as 60): 400.3 J/(mol K)
Rotational constants (GHz): 2.926, 1.383, 1.049

17
C/C=C\[C@H](O)B(O)O C4H9BO3
H -0.539 0.610 -1.092
H 1.276 -0.243 -2.367
C 0.457 0.390 -0.696
H -2.345 -0.974 1.371
C -0.585 -1.658 0.375
H -2.659 -2.009 -0.012
O 1.983 2.243 0.188
C -2.013 -1.214 0.359
C 0.470 -0.972 -0.071
H -0.396 -2.625 0.827
H 1.459 -1.404 0.039
H 0.340 2.463 1.959
B 0.845 1.524 0.347
H 2.432 1.959 -0.616
H -2.168 -0.327 -0.251
O 0.014 1.759 1.395
O 1.428 0.479 -1.755

C/C=C/[C@H](O)C(N)=O, C5H9NO2

Harmonic vibrations (cm^-1): 58, 75, 146, 206, 211, 288, 317, 360, 392, 449, 489, 519, 574, 647, 724, 797, 905, 945, 996, 1071, 1087, 1103, 1155, 1160, 1254, 1293, 1323, 1351, 1390, 1421, 1456, 1490, 1501, 1624, 1724, 1766, 2994, 3036, 3098, 3122, 3138, 3152, 3602, 3682, 3737
Zero-point energy: 369.8 kJ/mol
Entropy at 298.15 K (vibrations below 60 cm^-1 counted as 60): 390.9 J/(mol K)
Rotational constants (GHz): 3.666, 1.196, 0.955

17
C/C=C/[C@H](O)C(N)=O C5H9NO2
H 0.324 -0.365 3.224
H -0.141 1.793 0.267
C -0.994 -0.245 -1.082
H 2.435 1.810 0.357
C -1.466 -1.416 -1.881
H -1.715 0.545 -0.893
H -0.636 -0.476 1.785
C 0.688 1.077 0.201
H 1.001 -0.855 -0.800
O 2.080 1.069 2.144
C 1.039 0.685 1.642
H -1.821 -1.096 -2.861
C 0.244 -0.102 -0.607
H -2.300 -1.917 -1.389
O 1.814 1.682 -0.376
H -0.667 -2.141 -2.026
N 0.114 -0.049 2.295

C/C=C\[C@H](O)C1CCC1, C8H14O

Harmonic vibrations (cm^-1): 30, 70, 120, 133, 155, 215, 244, 307, 356, 415, 437, 512, 571, 656, 744, 786, 810, 910, 929, 938, 964, 977, 1005, 1012, 1044, 1066, 1093, 1104, 1120, 1174, 1205, 1226, 1257, 1260, 1265, 1274, 1290, 1293, 1332, 1350, 1414, 1429, 1451, 1482, 1490, 1493, 1500, 1517, 1714, 3017, 3039, 3049, 3056, 3064, 3068, 3094, 3115, 3124, 3132, 3135, 3142, 3159, 3835
Zero-point energy: 539.3 kJ/mol
Entropy at 298.15 K (vibrations below 60 cm^-1 counted as 60): 413.6 J/(mol K)
Rotational constants (GHz): 2.442, 1.036, 0.830

23
C/C=C\[C@H](O)C1CCC1 C8H14O
C -0.408 2.930 0.341
C 0.949 2.346 0.099
H -1.307 -0.088 -1.131
C 0.523 -0.036 0.868
C -1.112 -2.267 -1.264
H -0.856 3.250 -0.601
C 0.338 -1.134 -0.151
H -1.090 2.230 0.815
H 1.382 0.072 2.614
C 1.344 1.088 0.319
H -0.057 -0.542 -2.303
H -0.468 0.320 1.167
H -0.554 -2.960 -1.891
H 1.316 -1.510 -0.456
H -2.176 -2.409 -1.441
C -0.611 -2.301 0.197
H -1.384 -1.970 0.892
H -0.169 -3.220 0.571
O 1.173 -0.630 1.994
C -0.549 -0.832 -1.378
H 2.367 0.816 0.080
H -0.333 3.816 0.972
H 1.682 3.031 -0.313

C/C=C/[C@H](O)C=O, C5H8O2

Harmonic vibrations (cm^-1): 67, 102, 162, 207, 238, 302, 383, 420, 452, 506, 766, 797, 848, 940, 992, 1009, 1070, 1093, 1160, 1163, 1256, 1284, 1328, 1363, 1385, 1419, 1432, 1490, 1500, 1722, 1773, 2978, 2991, 3038, 3101, 3124, 3142, 3156, 3722
Zero-point energy: 322.3 kJ/mol
Entropy at 298.15 K (vibrations below 60 cm^-1 counted as 60): 367.7 J/(mol K)
Rotational constants (GHz): 6.264, 1.283, 1.142

15
C/C=C/[C@H](O)C=O C5H8O2
H -1.688 0.816 0.142
H 1.266 0.183 0.609
H -1.184 -1.391 -0.371
H 0.251 -0.758 -2.350
C 0.526 -1.505 -1.590
H -0.574 3.139 0.179
H -0.955 2.619 1.809
C -0.098 -1.329 -0.223
H 0.700 2.474 1.206
H 0.904 -2.923 0.109
C 0.233 0.032 0.313
O 1.287 -2.411 -1.833
C -0.659 1.014 0.426
O 0.341 -2.344 0.640
C -0.350 2.385 0.934